Conformers of NS(=O)(=O)c1ccc2c(O)cccc2c1F, computed (gas phase, atoms numbered as in the SMILES, hydrogens last, ±0.4 kJ/mol)

{"conformer": "1", "shape": "H17-N1-S2-O3 179°; N1-S2-C5-C6 125°; C8-C9-O10-H21 180°", "energy_above_the_lowest_kj_per_mol": 0.00}
{"conformer": "2", "shape": "H17-N1-S2-O3 127°; N1-S2-C5-C6 123°; C8-C9-O10-H21 179°", "energy_above_the_lowest_kj_per_mol": 2.05}
{"conformer": "3", "shape": "H17-N1-S2-O3 46°; N1-S2-C5-C6 126°; C8-C9-O10-H21 1°", "energy_above_the_lowest_kj_per_mol": 6.39}
{"conformer": "4", "shape": "H17-N1-S2-O3 128°; N1-S2-C5-C6 123°; C8-C9-O10-H21 2°", "energy_above_the_lowest_kj_per_mol": 8.15}
{"conformer": "5", "shape": "H17-N1-S2-O3 -130°; N1-S2-C5-C6 0°; C8-C9-O10-H21 -180°", "energy_above_the_lowest_kj_per_mol": 11.64}